Electron affinities of radicals, computed (gas phase, 298.15 K, machine-learned potential, ±0.6 kcal/mol)

{"radical": "C=CC(OC(=O)[CH]SC)c1ccc(C)cc1", "anion": "C=CC(OC(=O)[CH-]SC)c1ccc(C)cc1", "electron_affinity_kcal_per_mol": 44.1}
{"radical": "C=C[C](OC(=O)CS)C(N)=O", "anion": "C=C[C-](OC(=O)CS)C(N)=O", "electron_affinity_kcal_per_mol": 45.4}
{"radical": "C=CC(OC(=O)[CH]SC)SC", "anion": "C=CC(OC(=O)[CH-]SC)SC", "electron_affinity_kcal_per_mol": 49.1}
{"radical": "[CH2]S(=O)CC(=O)OC(C=C)C1CC1", "anion": "C=CC(OC(=O)CS([CH2-])=O)C1CC1", "electron_affinity_kcal_per_mol": 49.3}
{"radical": "[CH2]S(=O)CC(=O)OC(C=C)SC", "anion": "C=CC(OC(=O)CS([CH2-])=O)SC", "electron_affinity_kcal_per_mol": 49.7}
{"radical": "C=C[C](OC(=O)CS(C)(=O)=O)C(N)=O", "anion": "C=C[C-](OC(=O)CS(C)(=O)=O)C(N)=O", "electron_affinity_kcal_per_mol": 50.2}
{"radical": "C=CC(OC(=O)[CH]P(C)C)C1CO1", "anion": "C=CC(OC(=O)[CH-]P(C)C)C1CO1", "electron_affinity_kcal_per_mol": 51.5}
{"radical": "C=CC(OC(=O)[CH]S)C(N)=O", "anion": "C=CC(OC(=O)[CH-]S)C(N)=O", "electron_affinity_kcal_per_mol": 52.1}
{"radical": "C=CC(OC(=O)[CH]P(C)C)SC", "anion": "C=CC(OC(=O)[CH-]P(C)C)SC", "electron_affinity_kcal_per_mol": 53.2}
{"radical": "C=CC(OC(=O)[CH]S(C)=O)C1CC1", "anion": "C=CC(OC(=O)[CH-]S(C)=O)C1CC1", "electron_affinity_kcal_per_mol": 61.0}
{"radical": "C=CC(OC(=O)[CH]S(C)=O)SC", "anion": "C=CC(OC(=O)[CH-]S(C)=O)SC", "electron_affinity_kcal_per_mol": 67.3}
{"radical": "[CH2]S(=O)(=O)CC(=O)OC(C=C)C(N)=O", "anion": "C=CC(OC(=O)CS([CH2-])(=O)=O)C(N)=O", "electron_affinity_kcal_per_mol": 68.9}
{"radical": "C=CC(OC(=O)C[S])C(N)=O", "anion": "C=CC(OC(=O)C[S-])C(N)=O", "electron_affinity_kcal_per_mol": 69.9}
{"radical": "C=CC(OC(=O)CS)C([NH])=O", "anion": "C=CC(OC(=O)CS)C([NH-])=O", "electron_affinity_kcal_per_mol": 81.3}
{"radical": "C=CC(OC(=O)CS(C)(=O)=O)C([NH])=O", "anion": "C=CC(OC(=O)CS(C)(=O)=O)C([NH-])=O", "electron_affinity_kcal_per_mol": 87.2}
{"radical": "C=CC(OC(=O)[CH]S(C)(=O)=O)C(N)=O", "anion": "C=CC(OC(=O)[CH-]S(C)(=O)=O)C(N)=O", "electron_affinity_kcal_per_mol": 87.2}